Calculated positions (nm), relaxed molecules. Atoms in the order of the SMILES, hydrogens last

# C=CO[C@H](/C=C\[SiH3])CC

Bonds of each atom but hydrogen, with their lengths:
C1: C2 0.1333, H10 0.1078, H11 0.1078
C2: C1 0.1333, O3 0.1359, H12 0.1080
O3: C2 0.1359, C4 0.1427
C4: O3 0.1427, C5 0.1503, C8 0.1523, H13 0.1094
C5: C4 0.1503, C6 0.1339, H14 0.1086
C6: C5 0.1339, Si7 0.1865, H15 0.1085
Si7: C6 0.1865, H16 0.1474, H17 0.1475, H18 0.1479
C8: C4 0.1523, C9 0.1520, H19 0.1091, H20 0.1091
C9: C8 0.1520, H21 0.1089, H22 0.1091, H23 0.1088

Positions:
C1 -0.1258 -0.1963 0.1380
C2 -0.1533 -0.1251 0.0287
O3 -0.0707 -0.0421 -0.0402
C4 0.0660 -0.0383 0.0006
C5 0.0854 0.0497 0.1209
C6 0.0076 0.1535 0.1539
Si7 -0.1428 0.2171 0.0638
C8 0.1461 0.0125 -0.1185
C9 0.1414 -0.0824 -0.2371
H10 -0.0306 -0.1938 0.1886
H11 -0.2038 -0.2584 0.1790
H12 -0.2510 -0.1269 -0.0174
H13 0.0977 -0.1404 0.0240
H14 0.1731 0.0264 0.1806
H15 0.0373 0.2089 0.2423
H16 -0.1185 0.2363 -0.0803
H17 -0.2615 0.1317 0.0835
H18 -0.1731 0.3495 0.1224
H19 0.2490 0.0275 -0.0855
H20 0.1067 0.1106 -0.1454
H21 0.1982 -0.0426 -0.3210
H22 0.1837 -0.1795 -0.2110
H23 0.0388 -0.0981 -0.2698

# CCCCN(C)C

Bonds of each atom but hydrogen, with their lengths:
C1: C2 0.1522, H8 0.1090, H9 0.1091, H10 0.1089
C2: C1 0.1522, C3 0.1522, H11 0.1094, H12 0.1090
C3: C2 0.1522, C4 0.1522, H13 0.1092, H14 0.1092
C4: C3 0.1522, N5 0.1457, H15 0.1103, H16 0.1093
N5: C4 0.1457, C6 0.1450, C7 0.1450
C6: N5 0.1450, H17 0.1102, H18 0.1088, H19 0.1088
C7: N5 0.1450, H20 0.1089, H21 0.1102, H22 0.1089

Positions:
C1 0.0222 -0.0175 0.3130
C2 0.0056 0.0379 0.1722
C3 -0.0663 -0.0598 0.0803
C4 -0.0934 -0.0034 -0.0584
N5 0.0264 0.0414 -0.1281
C6 0.1135 -0.0699 -0.1607
C7 -0.0109 0.1118 -0.2493
H8 -0.0747 -0.0388 0.3581
H9 0.0792 -0.1105 0.3119
H10 0.0745 0.0528 0.3776
H11 -0.0509 0.1315 0.1756
H12 0.1027 0.0629 0.1295
H13 -0.1624 -0.0872 0.1243
H14 -0.0091 -0.1526 0.0734
H15 -0.1477 -0.0781 -0.1188
H16 -0.1592 0.0833 -0.0485
H17 0.0626 -0.1455 -0.2227
H18 0.1491 -0.1184 -0.0700
H19 0.2000 -0.0332 -0.2155
H20 -0.0728 0.1978 -0.2241
H21 -0.0671 0.0479 -0.3193
H22 0.0786 0.1475 -0.3001

# CS(=O)(=O)C(=O)/C=C/[C@H](O)C=O

Bonds of each atom but hydrogen, with their lengths:
C1: S2 0.1760, H13 0.1085, H14 0.1089, H15 0.1084
S2: C1 0.1760, O3 0.1437, O4 0.1436, C5 0.1846
O3: S2 0.1437
O4: S2 0.1436
C5: S2 0.1846, O6 0.1204, C7 0.1462
O6: C5 0.1204
C7: C5 0.1462, C8 0.1336, H16 0.1081
C8: C7 0.1336, C9 0.1498, H17 0.1084
C9: C8 0.1498, O10 0.1391, C11 0.1520, H18 0.1102
O10: C9 0.1391, H19 0.0968
C11: C9 0.1520, O12 0.1205, H20 0.1100
O12: C11 0.1205

Positions:
C1 -0.0665 0.2003 -0.3070
S2 -0.0557 0.0645 -0.1956
O3 0.0587 -0.0155 -0.2295
O4 -0.1848 0.0027 -0.1845
C5 -0.0199 0.1498 -0.0358
O6 -0.0128 0.2700 -0.0379
C7 -0.0033 0.0666 0.0833
C8 -0.0099 -0.0668 0.0812
C9 0.0068 -0.1508 0.2041
O10 0.0200 -0.0752 0.3201
C11 0.1264 -0.2429 0.1865
O12 0.2135 -0.2473 0.2697
H13 0.0285 0.2526 -0.3100
H14 -0.0888 0.1544 -0.4032
H15 -0.1469 0.2660 -0.2757
H16 0.0141 0.1201 0.1756
H17 -0.0283 -0.1209 -0.0109
H18 -0.0811 -0.2169 0.2105
H19 0.1009 -0.1059 0.3634
H20 0.1290 -0.3047 0.0955